**Computed bonds broken and formed (gas phase, 298.15 K, bond dissociation enthalpies in kJ/mol, from a machine-learned potential, ±2 kJ/mol)**

C=CCCCCc1ccc([N+](=O)[O-])cc1 + BrBr → O=[N+]([O-])c1ccc(CBr)cc1 + C=CCCCBr
Broken: C-C in C=CCCCCc1ccc([N+](=O)[O-])cc1 323, Br-Br in BrBr 192
Formed: C-Br in O=[N+]([O-])c1ccc(CBr)cc1 239, C-Br in C=CCCCBr 301
ΔH = 515 - 540 = -25 kJ/mol

CC(CCl)CBr + BrBr → ClCBr + CC(Br)CBr
Broken: C-C in CC(CCl)CBr 354, Br-Br in BrBr 192
Formed: C-Br in ClCBr 270, C-Br in CC(Br)CBr 282
ΔH = 546 - 552 = -6 kJ/mol

CC(=O)Oc1cccnn1 + N → CC(N)=O + Oc1cccnn1
Broken: C-O in CC(=O)Oc1cccnn1 347, N-H in N 449
Formed: C-N in CC(N)=O 410, O-H in Oc1cccnn1 419
ΔH = 796 - 829 = -33 kJ/mol